# Reaction thermochemistry (calculated, isolated molecules, 298.15 K, machine-learned potential, ±3 kJ/mol)

| reaction | type | heat of reaction (kJ/mol) | Gibbs energy of reaction (kJ/mol) | log10 K |
| --- | --- | --- | --- | --- |
| NCc1cc(OCCl)ccn1 + Cl (hydrogen chloride) -> COc1ccnc(CN)c1 + ClCl (chlorine) | reverse of the chlorination of a saturated carbon | 122.9 | 120.3 | -21.1 |
| COc1cc(Cl)nc(CN)c1 + Cl (hydrogen chloride) -> COc1ccnc(CN)c1 + ClCl (chlorine) | reverse of the chlorination of the aromatic ring | 131.0 | 128.9 | -22.6 |
| COc1cc(CN)ncc1[N+](=O)[O-] + O (water) -> COc1ccnc(CN)c1 + O[N+](=O)[O-] (nitric acid) | reverse of the nitration of the aromatic ring with nitric acid | 100.7 | 95.4 | -16.7 |
| COc1ccnc(CN)c1[N+](=O)[O-] + O (water) -> COc1ccnc(CN)c1 + O[N+](=O)[O-] (nitric acid) | reverse of the nitration of the aromatic ring with nitric acid | 98.0 | 92.2 | -16.2 |
| COc1cc(CN)ncc1Cl + Cl (hydrogen chloride) -> COc1ccnc(CN)c1 + ClCl (chlorine) | reverse of the chlorination of the aromatic ring | 113.6 | 111.5 | -19.5 |
| COc1ccnc(C(N)Cl)c1 + Cl (hydrogen chloride) -> COc1ccnc(CN)c1 + ClCl (chlorine) | reverse of the chlorination of a saturated carbon | 146.0 | 142.1 | -24.9 |
| COC(C)(O)CC(C)CC(F)(F)F -> CC(=O)CC(C)CC(F)(F)F + CO (methanol) | reverse of the addition of methanol to the carbonyl group | 30.0 | -26.7 | 4.7 |
| CC(=O)CC(C)C + CC(F)(F)F -> CC(=O)CC(C)CC(F)(F)F + C (methane) | reverse of the exchange of groups with methane | -4.4 | 5.5 | -1.0 |
| CC(O)CC(C)CC(F)(F)F -> CC(=O)CC(C)CC(F)(F)F + [H][H] (hydrogen) | reverse of the hydrogenation of the C=O bond | 51.2 | 15.6 | -2.7 |
| CC(CC(F)(F)F)CC(C)(O)C#N -> CC(=O)CC(C)CC(F)(F)F + C#N (hydrogen cyanide) | reverse of the addition of hydrogen cyanide to the carbonyl group | 35.7 | -12.3 | 2.2 |
| CCC(C)CC(C)=O + FC(F)F (fluoroform) -> CC(=O)CC(C)CC(F)(F)F + C (methane) | reverse of the exchange of groups with methane | -41.3 | -30.1 | 5.3 |
| CN=C(C)CC(C)CC(F)(F)F + O (water) -> CC(=O)CC(C)CC(F)(F)F + CN (methylamine) | reverse of the imine formation with methylamine | 0.4 | -2.8 | 0.5 |
| CC(CC(C)CC(F)(F)F)=NO + O (water) -> CC(=O)CC(C)CC(F)(F)F + NO (hydroxylamine) | reverse of the oxime formation | 44.1 | 37.2 | -6.5 |
| CC(CC(C)(O)O)CC(F)(F)F -> CC(=O)CC(C)CC(F)(F)F + O (water) | reverse of the hydration of the carbonyl group | 15.1 | -35.0 | 6.1 |
| C[SiH2]SCCl + Cl (hydrogen chloride) -> C[SiH2]SC + ClCl (chlorine) | reverse of the chlorination of a saturated carbon | 112.5 | 108.5 | -19.0 |
| CS[SiH2]CCl + Cl (hydrogen chloride) -> C[SiH2]SC + ClCl (chlorine) | reverse of the chlorination of a saturated carbon | 101.0 | 98.0 | -17.2 |
| CC(O)Br + CN(C)COC=O -> CN(C)COC(=O)C(O)Br + C (methane) | reverse of the exchange of groups with methane | -26.1 | -15.8 | 2.8 |
| CN(C)C(Cl)OC(=O)C(O)Br + Cl (hydrogen chloride) -> CN(C)COC(=O)C(O)Br + ClCl (chlorine) | reverse of the chlorination of a saturated carbon | 125.8 | 121.6 | -21.3 |
| CN(C)COC(=O)C(N)O + Br (hydrogen bromide) -> CN(C)COC(=O)C(O)Br + N (ammonia) | reverse of the exchange of bromine for amino | -0.3 | -2.7 | 0.5 |
| CN(C)CO + O=C(O)C(O)Br -> CN(C)COC(=O)C(O)Br + O (water) | reverse of the hydrolysis of the C(=O)-O bond | -25.4 | -19.2 | 3.4 |
| CN(CCl)COC(=O)C(O)Br + Cl (hydrogen chloride) -> CN(C)COC(=O)C(O)Br + ClCl (chlorine) | reverse of the chlorination of a saturated carbon | 132.2 | 128.5 | -22.5 |
| CN(C)COC(=O)C(O)Cl + Br (hydrogen bromide) -> CN(C)COC(=O)C(O)Br + Cl (hydrogen chloride) | reverse of the exchange of bromine for chlorine | -8.9 | -8.3 | 1.4 |
| CN(C)COC(=O)C(=O)Br + [H][H] (hydrogen) -> CN(C)COC(=O)C(O)Br | reverse of the loss of hydrogen from the alcohol | -87.9 | -49.6 | 8.7 |
| CC(=O)OCN(C)C + OCBr -> CN(C)COC(=O)C(O)Br + C (methane) | reverse of the exchange of groups with methane | -19.0 | -5.1 | 0.9 |